# Tautomers (calculated, isolated molecules, 298.15 K, ±0.016 eV)

tautomer A	tautomer B	ΔH (A to B) (eV)	ΔG (A to B) (eV)	B at equilibrium (%)
2-carboxymethylthiophene, O=C(O)Cc1cccs1	OC(O)=Cc1cccs1	0.839	0.847	<1
NC(=S)NC(F)F	N=C(S)NC(F)F	0.440	0.429	<1
NC(=S)NC(F)F	NC(S)=NC(F)F	0.345	0.364	<1
Nc1c[nH]c(N)n1	N=c1[nH]cc(N)[nH]1	0.531	0.541	<1
Nc1c[nH]c(N)n1	Nc1cnc(N)[nH]1	0.101	0.082	4
nitrocyclohexane, O=[N+]([O-])C1CCCCC1	[O-][N+](O)=C1CCCCC1	0.531	0.520	<1
CC(=O)C=O	C=C(O)C=O	0.119	0.173	<1
CSc1ccnc(S)n1	CSc1ccnc(=S)[nH]1	0.480	0.486	<1
CSc1ccnc(S)n1	CSc1cc[nH]c(=S)n1	0.189	0.197	<1
CC(=O)OCCC(=O)O	C=C(O)OCCC(=O)O	1.102	1.177	<1
CC(=O)OCCC(=O)O	C=C(O)OCC=C(O)O	2.201	2.215	<1
CC(=O)OCCC(=O)O	CC(=O)OCC=C(O)O	0.844	0.903	<1
CC(=O)c1cnnn1C	C=C(O)c1cnnn1C	0.601	0.622	<1
O=C(C=CCBr)CO	OC=C(O)C=CCBr	0.259	0.267	<1
O=C(C=CCBr)CO	O=CC(O)C=CCBr	0.235	0.243	<1
C=CCOC(=O)C(C)O	C=CCOC(O)C(C)=O	0.583	0.586	<1
C=CCOC(=O)C(C)O	C=CCOC(O)C(=C)O	1.126	1.121	<1
C=CCOC(=O)C(C)O	C=CCOC(O)=C(C)O	1.136	1.130	<1
CN(CC(=O)O)N=O	CN(C=C(O)O)N=O	0.776	0.820	<1
NC(=O)c1ccc[nH]1	NC(=O)C1C=CC=N1	0.796	0.801	<1
NC(=O)c1ccc[nH]1	N=C(O)C1C=CC=N1	1.384	1.401	<1
NC(=O)c1ccc[nH]1	NC(O)=C1C=CC=N1	0.889	0.901	<1
NC(=O)c1ccc[nH]1	N=C(O)c1ccc[nH]1	0.563	0.583	<1